## Tautomers (computed, isolated molecules, 298.15 K, from a machine-learned potential, ±0.5 kcal/mol)

tautomer A: tautomer B; ΔH (A to B) (kcal/mol); ΔG (A to B) (kcal/mol)
CSC1=NC(C(=O)O)C=C1: CSc1ccc(C(=O)O)[nH]1; -15.4; -15.8
CSC1=NC(=C(O)O)C=C1: CSc1ccc(C(=O)O)[nH]1; -22.1; -22.6